# Tautomers, computed (isolated molecules, 298.15 K, ±1.9 kJ/mol)

tautomer A	tautomer B	ΔH (A to B) (kJ/mol)	ΔG (A to B) (kJ/mol)
C=C(O)Oc1cc(F)no1	CC(=O)Oc1cc(F)no1	-111	-112